# Geometry and vibrations, calculated (isolated molecules, Å, at the energy minimum)

## O=C(O)C/C=C\C=C/OC(F)(F)F, C7H7F3O3

20
O=C(O)C/C=C\C=C/OC(F)(F)F
C 1.8975 -1.2499 1.9785
H 1.6956 -1.5107 3.8154
O 2.3538 -0.1457 2.1194
C 0.1527 -1.8767 0.3371
F -2.3085 3.5539 -1.1276
C -0.4817 -0.8089 -0.1699
H 2.2076 -1.3918 -0.0975
O 1.5336 -2.0282 3.0164
H 1.9655 -2.9497 0.7058
C 1.6265 -1.9173 0.6552
C -0.4776 1.5027 -1.0098
C 0.1519 0.4645 -0.4583
H 1.1862 0.6229 -0.1892
C -2.3580 2.4891 -1.9289
O -1.8154 1.3968 -1.3579
H -0.0128 2.4553 -1.2088
H -1.5413 -0.8858 -0.3727
F -3.6186 2.2218 -2.2003
H -0.4192 -2.7680 0.5538
F -1.7379 2.8257 -3.0607

Vibrational wavenumbers, cm⁻¹: 14, 28, 37, 45, 91, 105, 153, 208, 222, 340, 421, 436, 440, 508, 528, 577, 611, 623, 632, 646, 731, 751, 763, 790, 901, 909, 934, 962, 986, 999, 1076, 1136, 1179, 1213, 1242, 1260, 1276, 1288, 1310, 1322, 1386, 1393, 1471, 1493, 1657, 1719, 1814, 3086, 3144, 3182, 3199, 3206, 3234, 3769
Zero-point energy: 87.8 kcal/mol
Entropy at 298.15 K (vibrations below 60 cm^-1 counted as 60): 479.3 J/(mol K)
Rotational constants (GHz): 2.140, 0.260, 0.252

## CC(=O)O[C@H](CCF)[S@@](C)=O, C6H11FO3S

22
CC(=O)O[C@H](CCF)[S@@](C)=O
H 0.0820 -1.4862 3.3649
H 0.7178 0.1517 3.0931
H -1.4328 -2.3250 -0.7629
C -0.0221 -0.5816 2.7774
O -0.0885 0.1839 0.5633
C -2.1183 -1.4804 -0.7744
H 2.0213 1.6622 0.3927
C 0.1319 0.0618 -0.8369
C 2.0950 1.6207 -0.6927
H 0.8686 1.2979 -2.4115
O 0.5493 -1.9584 0.8863
C 0.1874 -0.9030 1.3302
O -2.2646 1.0448 -1.5155
F 2.9776 0.5957 -1.0129
H 0.0723 2.1746 -1.1060
H 2.5198 2.5517 -1.0630
S -1.4340 -0.1559 -1.7658
H -2.2994 -1.1022 0.2296
H -3.0602 -1.7512 -1.2436
H 0.7481 -0.8126 -1.0453
C 0.7545 1.3520 -1.3279
H -1.0056 -0.1405 2.9209

Vibrational wavenumbers, cm⁻¹: 38, 55, 60, 75, 90, 115, 168, 192, 231, 248, 274, 288, 353, 394, 440, 499, 534, 601, 641, 708, 743, 825, 911, 930, 957, 967, 991, 1048, 1072, 1087, 1112, 1133, 1145, 1209, 1259, 1267, 1311, 1332, 1358, 1404, 1412, 1424, 1450, 1472, 1477, 1480, 1487, 1524, 1811, 3050, 3055, 3066, 3072, 3098, 3111, 3128, 3142, 3157, 3166, 3184
Zero-point energy: 108.4 kcal/mol
Entropy at 298.15 K (vibrations below 60 cm^-1 counted as 60): 481.5 J/(mol K)
Rotational constants (GHz): 0.986, 0.833, 0.550